Calculated electron affinities of radicals (gas phase, 298.15 K, ±0.5 kcal/mol):

radical: anion, electron affinity (kcal/mol)
C[N]C(=O)C(N)C(C)C: C[N-]C(=O)C(N)C(C)C, 65.2
CNC(=O)[C](N)C(C)C: CNC(=O)[C-](N)C(C)C, 21.6
CNC(=O)C([NH])C(C)C: CNC(=O)C([NH-])C(C)C, 36.9
C[N]C(=O)C(N)C(F)(F)F: C[N-]C(=O)C(N)C(F)(F)F, 73.4
CNC(=O)[C](N)C(F)(F)F: CNC(=O)[C-](N)C(F)(F)F, 36.9
CNC(=O)C([NH])C(F)(F)F: CNC(=O)C([NH-])C(F)(F)F, 49.1
C[N]C(=O)C(N)C(F)F: C[N-]C(=O)C(N)C(F)F, 72.6
CNC(=O)[C](N)C(F)F: CNC(=O)[C-](N)C(F)F, 38.5
C[N]C(=O)C(N)C(N)=O: C[N-]C(=O)C(N)C(N)=O, 75.5
CNC(=O)[C](N)C(N)=O: CNC(=O)[C-](N)C(N)=O, 41.8
CNC(=O)C([NH])C(N)=O: CNC(=O)C([NH-])C(N)=O, 40.9
CNC(=O)C(N)C([NH])=O: CNC(=O)C(N)C([NH-])=O, 78.6
C[N]C(=O)C(N)C1CO1: C[N-]C(=O)C(N)C1CO1, 69.3
CNC(=O)C([NH])C1CO1: CNC(=O)C([NH-])C1CO1, 38.4
C[N]C(=O)C(N)C=O: C[N-]C(=O)C(N)C=O, 75.9
CNC(=O)[C](N)C=O: CNC(=O)[C-](N)C=O, 49.1
CNC(=O)C([NH])C=O: CNC(=O)C([NH-])C=O, 42.9
C[N]C(=O)C(N)CC(C)=O: C[N-]C(=O)C(N)CC(C)=O, 69.7
CNC(=O)[C](N)CC(C)=O: CNC(=O)[C-](N)CC(C)=O, 26.5
CNC(=O)C([NH])CC(C)=O: CNC(=O)C([NH-])CC(C)=O, 41.8
CNC(=O)C(N)[CH]C(C)=O: CNC(=O)C(N)[CH-]C(C)=O, 56.4
[CH2]C(=O)CC(N)C(=O)NC: [CH2-]C(=O)CC(N)C(=O)NC, 58.5
C[N]C(=O)C(N)CCO: C[N-]C(=O)C(N)CCO, 74.0
CNC(=O)[C](N)CCO: CNC(=O)[C-](N)CCO, 30.0
C[N]C(=O)C(N)CN: C[N-]C(=O)C(N)CN, 68.1
CNC(=O)[C](N)CN: CNC(=O)[C-](N)CN, 21.4
CNC(=O)C([NH])CN: CNC(=O)C([NH-])CN, 39.3
C[N]C(=O)C(N)COC: C[N-]C(=O)C(N)COC, 66.4
CNC(=O)[C](N)COC: CNC(=O)[C-](N)COC, 26.5
CNC(=O)C([NH])COC: CNC(=O)C([NH-])COC, 35.7
C[N]C(=O)C(N)Cc1ccccc1: C[N-]C(=O)C(N)Cc1ccccc1, 67.2
CNC(=O)[C](N)Cc1ccccc1: CNC(=O)[C-](N)Cc1ccccc1, 26.1
CNC(=O)C([NH])Cc1ccccc1: CNC(=O)C([NH-])Cc1ccccc1, 39.7
CNC(=O)[C](N)N(C)C: CNC(=O)[C-](N)N(C)C, 19.8
CNC(=O)C([NH])N(C)C: CNC(=O)C([NH-])N(C)C, 36.5